## Reaction enthalpies from bond strengths, computed (isolated molecules, 298.15 K, bond dissociation enthalpies in kcal/mol, ±0.4 kcal/mol)

CC(F)C(=O)O + water, O → hydrogen peroxide, OO + CC(F)C=O
Broken: O-C in CC(F)C(=O)O 107.9, O-H in water, O 118.6
Formed: O-O in hydrogen peroxide, OO 50.1, C-H in CC(F)C=O 89.9
ΔH = 226.5 - 140.0 = 86.5 kcal/mol

CC(=O)CCO[SiH3] + water, O → O=C(O)CCO[SiH3] + methane, C
Broken: C-C in CC(=O)CCO[SiH3] 84.9, O-H in water, O 118.6
Formed: C-O in O=C(O)CCO[SiH3] 110.0, C-H in methane, C 104.7
ΔH = 203.5 - 214.7 = -11.2 kcal/mol

O=C1CC(OC(F)(F)F)CO1 + hydrogen, [H][H] → O=C1CC(O)CO1 + fluoroform, FC(F)F
Broken: O-C in O=C1CC(OC(F)(F)F)CO1 104.5, H-H in hydrogen, [H][H] 104.1
Formed: O-H in O=C1CC(O)CO1 106.7, C-H in fluoroform, FC(F)F 106.6
ΔH = 208.6 - 213.3 = -4.7 kcal/mol

C=CC(F)CC + hydrogen chloride, Cl → C=CC(F)Cl + ethane, CC
Broken: C-C in C=CC(F)CC 76.0, Cl-H in hydrogen chloride, Cl 103.0
Formed: C-Cl in C=CC(F)Cl 69.7, C-H in ethane, CC 101.0
ΔH = 179.0 - 170.7 = 8.3 kcal/mol